Conformers of FC(F)(F)O[C@@H]1CC[C@H](C2CC2)C1 (calculated, gas phase, atoms numbered as in the SMILES, hydrogens last, ±0.4 kJ/mol)

| conformer | shape | relative energy (kJ/mol) |
| --- | --- | --- |
| 1 | F1-C2-O5-C6 62°; C2-O5-C6-C7 -154°; C8-C9-C10-C11 86° | 0.00 |
| 2 | F1-C2-O5-C6 -176°; C2-O5-C6-C7 -154°; C8-C9-C10-C11 86° | 1.69 |
| 3 | F1-C2-O5-C6 65°; C2-O5-C6-C7 -155°; C8-C9-C10-C11 -42° | 2.63 |
| 4 | F1-C2-O5-C6 -50°; C2-O5-C6-C7 -70°; C8-C9-C10-C11 157° | 2.84 |
| 5 | F1-C2-O5-C6 -69°; C2-O5-C6-C7 -171°; C8-C9-C10-C11 -149° | 5.22 |